# Geometry, calculated (gas phase, Å, at the energy minimum)

24
C10H9N3OS
C -2.3989 2.0183 2.5162
H -2.5369 2.8052 3.2464
C -1.1386 1.8360 1.9547
H -2.0430 -0.7537 -0.0209
C 1.4783 0.8870 0.5209
H 0.9293 -2.4938 -3.7826
H 0.0593 -0.1758 -0.4050
H 1.1573 0.1489 -3.0435
C 2.0279 -0.7190 -1.2587
C 1.8597 -2.8153 -1.8452
H -4.1892 -0.2642 1.0849
C 1.4478 -0.7242 -2.4866
N -3.4814 1.2953 2.2281
H 3.3143 0.5173 -0.1932
N 2.3478 0.3086 -0.3837
H -0.3121 2.4619 2.2407
C -3.3140 0.3262 1.3226
C -2.1099 0.0515 0.6997
H 2.0065 -3.8667 -1.6833
N 0.1924 0.4982 0.3356
C 1.3341 -2.0984 -2.8687
S 2.0760 1.9354 1.6492
C -0.9863 0.8187 1.0186
O 2.2796 -1.9977 -0.8460
SMILES: S=C(Nc1ccncc1)Nc1ccco1

14
C2H7ClN2SSi
H 0.3545 -1.6285 -2.7324
Cl -1.7056 -0.5557 -2.3248
H 1.2936 1.7713 2.3275
H -0.5252 0.9095 -0.4790
H 0.5606 0.0340 -2.1335
Si -0.0663 1.6280 1.7970
N 0.2866 -1.4285 -0.6961
H -0.5248 2.9141 1.2333
C 0.0470 -0.9101 -1.9836
C 0.2777 -0.7032 0.4603
S 0.7130 -1.3821 1.9105
H 0.3803 -2.4212 -0.5712
H -1.0141 1.1731 2.8207
N -0.0771 0.5993 0.3713
SMILES: [SiH3]NC(=S)NCCl

24
C8H12N2SSi
H 0.3408 0.5453 1.1255
C -1.9636 -2.2422 0.2260
C -0.3212 -2.3198 -1.5300
N 1.1349 1.1654 1.0576
C -0.2704 -0.9319 -1.5488
H -1.2038 -4.0580 -0.6278
Si 2.4097 1.1335 2.2623
H 0.4024 -0.4209 -2.2243
C -1.0714 -0.1880 -0.6842
H -1.6976 1.6781 -1.5223
C 1.2728 1.9064 -0.0689
C -1.0537 1.3246 -0.7178
C -1.9117 -0.8515 0.2060
H 0.3043 -2.8885 -2.2033
H 0.3877 2.5137 -1.7378
H 3.6575 0.5547 1.7502
N 0.2557 1.8958 -0.9576
H -2.5275 -0.2789 0.8888
H 1.8310 0.2217 3.2732
H -2.6170 -2.7461 0.9238
S 2.6598 2.7983 -0.3260
H -1.4706 1.7119 0.2159
C -1.1693 -2.9782 -0.6441
H 2.6214 2.4549 2.8636
SMILES: [SiH3]NC(=S)NCc1ccccc1

11
CH5ClN2SSi
H 2.2478 -1.5835 0.7501
H -2.5613 1.0042 -0.8724
Si 1.6848 -0.2199 0.7349
S -0.3755 2.1074 0.1936
C -0.6942 0.5567 -0.2928
H -0.1469 -1.3774 -0.4081
H 1.4834 0.2612 2.1060
N 0.1455 -0.4690 -0.0772
H 2.5494 0.6772 -0.0396
Cl -2.4937 -1.2712 -1.0738
N -1.8394 0.3143 -1.0208
SMILES: [SiH3]NC(=S)NCl

21
C7H10N2SSi
C -0.5791 -3.0198 -0.3965
C -0.9585 1.7182 0.2438
H 1.2519 -4.0864 -0.0463
S -1.9253 3.0399 0.5509
C -1.2571 -1.8163 -0.2520
H -2.2604 -1.6989 -0.6377
C 0.7219 -3.1533 0.0767
H 2.1335 3.1394 -1.4047
H 1.0115 4.3402 0.3510
N -1.3608 0.4609 0.5629
C 1.3346 -2.0824 0.7169
H -0.0317 4.0906 -1.8330
H 0.7709 1.0409 -0.5710
H 2.3383 -2.1837 1.1042
C -0.6410 -0.7434 0.3892
H -2.3150 0.4087 0.8768
N 0.2490 1.8754 -0.3465
Si 0.8187 3.4671 -0.8122
H 1.1092 -0.0647 1.4289
H -1.0637 -3.8494 -0.8908
C 0.6533 -0.8830 0.8895
SMILES: [SiH3]NC(=S)Nc1ccccc1

18
C5H8N2S2Si
C 2.2663 2.3141 -0.2249
H -0.9084 0.2734 0.3752
C -0.2895 -1.6510 0.3386
C 1.3073 0.0516 -0.4109
H -3.3707 0.2909 1.3704
Si -2.7640 -1.0523 1.2587
C 0.9686 0.8510 -1.4681
H -3.5590 -1.8746 0.3391
H 0.3567 0.5023 -2.2859
C 1.5207 2.1549 -1.3593
H 1.5711 -2.0260 -0.3067
S 2.2928 0.8974 0.7308
H 1.3817 2.9334 -2.0925
S -0.6430 -3.2466 0.6438
N -1.1863 -0.6734 0.5933
N 0.9130 -1.2751 -0.1845
H -2.6645 -1.6593 2.5907
H 2.8072 3.1893 0.0923
SMILES: [SiH3]NC(=S)Nc1cccs1